**Computed reaction enthalpies from bond strengths (gas phase, 298.15 K, bond dissociation enthalpies in kcal/mol, ±0.5 kcal/mol)**

CC1(N)OCCO1 + hydrogen bromide (Br) -> CC1(Br)OCCO1 + ammonia (N); broken C-N in CC1(N)OCCO1 89.4, Br-H in hydrogen bromide (Br) 87.2; formed C-Br in CC1(Br)OCCO1 70.9, N-H in ammonia (N) 107.2; ΔH 176.6 - 178.1 = -1.5 kcal/mol